Isomers (calculated, isolated molecules, 298.15 K):

**C13H16FN3O (±3 kJ/mol)**

| isomer | relative enthalpy (kJ/mol) |
| --- | --- |
| O=C(N[C@]12CCC[C@H]1CNC2)c1cccnc1F | 0.0 |
| Nc1cnccc1NC(=O)[C@]12C[C@H](F)CC[C@H]1C2 | 42.2 |
| O=C(NC1CCC1)[C@H]1Cc2ncncc2C[C@@H]1F | 48.9 |
| C[C@H](c1ccnc2[nH]cc(NO)c12)[C@H]1CC[C@@H]1F | 236.7 |

**C13H19N (±3 kJ/mol)**

| isomer | relative enthalpy (kJ/mol) |
| --- | --- |
| C/N=C(\CC(C)(C)C)c1ccccc1 | 0.0 |
| CN(C)[C@H]1CCC[C@@H]1c1ccccc1 | 11.7 |
| N[C@H](Cc1ccccc1)CC1CCC1 | 42.1 |
| CC/C=C/N(C)CCc1ccccc1 | 48.8 |
| CC[C@H]1c2ccc(C)cc2[C@@H]1CNC | 80.0 |
| C=C[C@H](CC#N)C[C@H](C=C)C1CCC1 | 179.5 |

**C9H16N4O5S (±3 kJ/mol)**

| isomer | relative enthalpy (kJ/mol) |
| --- | --- |
| CN[C@H]1OCN[C@H](OCc2cnon2)[C@@H]1S(C)(=O)=O | 0.0 |
| CCc1oc(NN)c(S(=O)(=O)CNCNO)c1C=O | 37.8 |

**C6H7BrN2 (±1.7 kJ/mol)**

| isomer | relative enthalpy (kJ/mol) |
| --- | --- |
| NNc1cccc(Br)c1 | 0.0 |
| NNc1ccc(Br)cc1 | 2.5 |

**C6H14OSi (±0.8 kJ/mol)**

| isomer | relative enthalpy (kJ/mol) |
| --- | --- |
| CC(C)(C)[C@H]1O[C@@H]1[SiH3] | 0.0 |
| CC(C)(C)[C@H]1O[C@H]1[SiH3] | 14.6 |

**C5H8N2OS (±1.7 kJ/mol)**

| isomer | relative enthalpy (kJ/mol) |
| --- | --- |
| C=CCNC(=S)NC=O | 0.0 |
| NCc1nc(CO)cs1 | 15.5 |
| CN(CC#N)C(=O)CS | 19.6 |
| O=CNC(=S)NC1CC1 | 26.0 |
| CSc1nc(CN)co1 | 41.9 |
| OCCc1cc(S)[nH]n1 | 44.1 |
| COc1csc(CN)n1 | 46.1 |
| CCc1nnc(CO)s1 | 54.7 |
| CNc1ncoc1SC | 55.2 |
| CCc1nnc(SC)o1 | 55.3 |
| CSCOC(=N)CC#N | 56.5 |
| CSC/C(CC#N)=N/O | 162.3 |

**C13H15N5O3 (±1.3 kJ/mol)**

| isomer | relative enthalpy (kJ/mol) |
| --- | --- |
| CN[C@H]1c2[nH]nnc2[C@@H]([N+](=O)[O-])C[C@@H]1Oc1ccccc1 | 0.0 |
| CN[C@H]1c2[nH]nnc2[C@@H]([N+](=O)[O-])C[C@H]1Oc1ccccc1 | 4.7 |
| CN[C@H]1c2[nH]nnc2[C@H]([N+](=O)[O-])C[C@H]1Oc1ccccc1 | 8.2 |
| CN[C@H]1c2[nH]nnc2[C@H]([N+](=O)[O-])C[C@@H]1Oc1ccccc1 | 10.7 |

**C8H14N2O (±0.9 kJ/mol)**

| isomer | relative enthalpy (kJ/mol) |
| --- | --- |
| C/N=C(/CC(N)=O)C1CCC1 | 0.0 |
| C/N=C(\CC(N)=O)C1CCC1 | 5.3 |